Calculated electron affinities of radicals (gas phase, 298.15 K, from a machine-learned potential, ±2 kJ/mol):

radical: anion, electron affinity (kJ/mol)
- CN([CH]S(C)=O)C=COC(F)(F)F: CN(C=COC(F)(F)F)[CH-]S(C)=O, 189
- CN([CH]C#N)C=CS(C)(=O)=O: CN(C=CS(C)(=O)=O)[CH-]C#N, 195
- [CH2]S(=O)CN(C)C=COC(F)(F)F: [CH2-]S(=O)CN(C)C=COC(F)(F)F, 205
- [CH2]S(=O)(=O)C=CN(C)CC#N: [CH2-]S(=O)(=O)C=CN(C)CC#N, 216